**Bonds broken and formed, computed (isolated molecules, 298.15 K, bond dissociation enthalpies in kJ/mol, from a machine-learned potential, ±2 kJ/mol)**

CSc1nc(C#N)cc(C(N)=O)n1 + O -> CSc1nc(O)cc(C#N)n1 + NC=O
Broken: C-C in CSc1nc(C#N)cc(C(N)=O)n1 412.2, O-H in O 496.4
Formed: C-O in CSc1nc(O)cc(C#N)n1 489.9, C-H in NC=O 392.6
ΔH = 908.6 - 882.5 = 26.1 kJ/mol